Reaction thermochemistry (computed, gas phase, 298.15 K, machine-learned potential, ±0.5 kcal/mol)

reaction	ΔH (kcal/mol)
CBS(C)(=O)=O + chlorine (ClCl) → CBS(=O)(=O)CCl + hydrogen chloride (Cl)	-23.6
CBS(C)(=O)=O + chlorine (ClCl) → CS(=O)(=O)BCCl + hydrogen chloride (Cl)	-22.7